**Electron affinities of radicals, computed (isolated molecules, 298.15 K, from a machine-learned potential, ±0.5 kcal/mol)**

radical: anion, electron affinity (kcal/mol)
- C=C(C)C1=CC=C[N]1: C=C(C)c1ccc[n-]1, 49.1
- C#Cc1ccc([S])[nH]1: C#Cc1ccc([S-])[nH]1, 51.2
- C#CC1=CC=C(S)[N]1: C#Cc1ccc(S)[n-]1, 56.3
- C#CC1=CC=C[N]1: C#Cc1ccc[n-]1, 56.5
- [C]#Cc1ccc[nH]1: [C-]#Cc1ccc[nH]1, 64.1
- [C]#Cc1ccc(S)[nH]1: [C-]#Cc1ccc(S)[nH]1, 68.7